Computed conformers (gas phase, atoms numbered as in the SMILES, hydrogens last, from a machine-learned potential, ±0.1 kcal/mol)

**CS/C=C/C=C\C=C/NC(C)=O**

| conformer | shape | energy above the lowest (kcal/mol) |
| --- | --- | --- |
| 1 | C1-S2-C3-C4 -150°; C3-C4-C5-C6 -179°; C5-C6-C7-C8 178°; C7-C8-N9-C10 179°; C8-N9-C10-C11 177° | 0.00 |
| 2 | C1-S2-C3-C4 178°; C3-C4-C5-C6 -180°; C5-C6-C7-C8 -180°; C7-C8-N9-C10 -179°; C8-N9-C10-C11 178° | 0.11 |
| 3 | C1-S2-C3-C4 -161°; C3-C4-C5-C6 167°; C5-C6-C7-C8 -47°; C7-C8-N9-C10 177°; C8-N9-C10-C11 -179° | 0.13 |
| 4 | C1-S2-C3-C4 179°; C3-C4-C5-C6 -180°; C5-C6-C7-C8 -180°; C7-C8-N9-C10 -180°; C8-N9-C10-C11 0° | 1.26 |

**CS/C=C/C=C\C=C\NC(C)=O**

| conformer | shape | energy above the lowest (kcal/mol) |
| --- | --- | --- |
| 1 | C1-S2-C3-C4 0°; C3-C4-C5-C6 -180°; C5-C6-C7-C8 180°; C7-C8-N9-C10 -1°; C8-N9-C10-C11 -177° | 0.00 |
| 2 | C1-S2-C3-C4 -180°; C3-C4-C5-C6 180°; C5-C6-C7-C8 -180°; C7-C8-N9-C10 180°; C8-N9-C10-C11 178° | 0.47 |
| 3 | C1-S2-C3-C4 173°; C3-C4-C5-C6 -179°; C5-C6-C7-C8 180°; C7-C8-N9-C10 -180°; C8-N9-C10-C11 0° | 1.73 |
| 4 | C1-S2-C3-C4 -145°; C3-C4-C5-C6 40°; C5-C6-C7-C8 -175°; C7-C8-N9-C10 -178°; C8-N9-C10-C11 178° | 3.04 |
| 5 | C1-S2-C3-C4 179°; C3-C4-C5-C6 175°; C5-C6-C7-C8 -38°; C7-C8-N9-C10 179°; C8-N9-C10-C11 178° | 3.95 |

**CS/C=C/C=C/C=C/OC(F)(F)F**

| conformer | shape | energy above the lowest (kcal/mol) |
| --- | --- | --- |
| 1 | C1-S2-C3-C4 155°; C3-C4-C5-C6 -179°; C5-C6-C7-C8 -179°; C7-C8-O9-C10 178°; C8-O9-C10-F11 60° | 0.00 |
| 2 | C1-S2-C3-C4 -153°; C3-C4-C5-C6 -180°; C5-C6-C7-C8 180°; C7-C8-O9-C10 -169°; C8-O9-C10-F11 180° | 0.01 |
| 3 | C1-S2-C3-C4 153°; C3-C4-C5-C6 -179°; C5-C6-C7-C8 -180°; C7-C8-O9-C10 -1°; C8-O9-C10-F11 61° | 1.26 |
| 4 | C1-S2-C3-C4 -180°; C3-C4-C5-C6 -180°; C5-C6-C7-C8 -180°; C7-C8-O9-C10 0°; C8-O9-C10-F11 -61° | 1.42 |
| 5 | C1-S2-C3-C4 -176°; C3-C4-C5-C6 -180°; C5-C6-C7-C8 32°; C7-C8-O9-C10 -174°; C8-O9-C10-F11 -62° | 3.09 |